# Electron affinities of radicals (calculated, isolated molecules, 298.15 K, from a machine-learned potential, ±1.8 kJ/mol)

radical: anion, electron affinity (kJ/mol)
O[N]CCC1CC1: O[N-]CCC1CC1, 29.4
O[N]C1CNCOC1: O[N-]C1CNCOC1, 43.0
[O]NCCC1CC1: [O-]NCCC1CC1, 50.0
O[N]C1CCOC1: O[N-]C1CCOC1, 52.0
O[N]CCOc1cc(O)cc(Cl)n1: O[N-]CCOc1cc(O)cc(Cl)n1, 58.2
O[N]C1CNCN1: O[N-]C1CNCN1, 61.7
[O]NC1CNCOC1: [O-]NC1CNCOC1, 64.5
[O]NCCOc1cc(O)cc(Cl)n1: [O-]NCCOc1cc(O)cc(Cl)n1, 66.8
O[N]C1COC1: O[N-]C1COC1, 68.1
[O]NC1CCOC1: [O-]NC1CCOC1, 68.2
[O]NC1COC1: [O-]NC1COC1, 71.6
O[N]C1CSC(F)C1: O[N-]C1CSC(F)C1, 82.8
O[N]C1CCON1: O[N-]C1CCON1, 85.6
[O]NC1CSC(F)C1: [O-]NC1CSC(F)C1, 92.2
[O]NC1OCCCS1: [O-]NC1OCCCS1, 92.5
[O]NC1CCSCO1: [O-]NC1CCSCO1, 98.5
[O]NC1CNCN1: [O-]NC1CNCN1, 100.8
ONC1CCO[N]1: ONC1CCO[N-]1, 102.9
[O]NC1CCON1: [O-]NC1CCON1, 103.3
[O]NC1SCCCC1Oc1cc[nH]c1: [O-]NC1SCCCC1Oc1cc[nH]c1, 105.0
ONC1C[N]CN1: ONC1C[N-]CN1, 133.1
ONC1CNC[N]1: ONC1CNC[N-]1, 160.5
ONC1C[N]COC1: ONC1C[N-]COC1, 163.9
ONC1SCCCC1OC1=C[N]C=C1: ONC1SCCCC1Oc1cc[n-]c1, 211.8
[O]c1cc(Cl)nc(OCCNO)c1: [O-]c1cc(Cl)nc(OCCNO)c1, 334.6